Calculated enthalpies of isomers (isolated molecules, 298.15 K):

**C9H11BO2S (±0.2 kcal/mol)**

isomer	enthalpy above the lowest of these (kcal/mol)
CSc1cccc(/C=C\B(O)O)c1	1.1
CSc1cccc(/C=C/B(O)O)c1	0.0

**C4H6OS (±0.16 kcal/mol)**

isomer	enthalpy above the lowest of these (kcal/mol)
C=C[C@@H]1O[C@H]1S	0.4
C=C[C@@H]1O[C@@H]1S	0.0

**C7H7ClO (±0.19 kcal/mol)**

isomer	enthalpy above the lowest of these (kcal/mol)
C#C/C=C/[C@@H](Cl)OC=C	0.4
C#C/C=C\[C@@H](Cl)OC=C	0.0

**C2H4O3 (±0.15 kcal/mol)**

isomer	enthalpy above the lowest of these (kcal/mol)
[O-]/[O+]=C\CO	0.0
[O-]/[O+]=C/CO	6.2

**C7H9NO3 (±0.5 kcal/mol)**

isomer	enthalpy above the lowest of these (kcal/mol)
OC/C(Cc1ccco1)=N\O	2.0
CC#CC/C(=N/O)OC(C)=O	14.6
C#CCC/C(=N/O)OC(C)=O	16.7
OCC/C(=N/O)c1ccco1	0.0
O=C=C(CC1CCC1)[N+](=O)[O-]	48.7
C#CC/C(CCC(=O)O)=N/O	7.2

**C7H14N2 (±0.19 kcal/mol)**

isomer	enthalpy above the lowest of these (kcal/mol)
C1CN[C@@H]2CCN[C@H]2C1	3.0
C1CN[C@@H]2CCN[C@@H]2C1	0.0